# Calculated conformers (gas phase, atoms numbered as in the SMILES, hydrogens last, from a machine-learned potential, ±0.4 kJ/mol)

## CN(C)CC(=O)SCC(=O)O

conformer: shape | ΔE (kJ/mol)
- 1: C1-N2-C4-C5 60°; N2-C4-C5-O6 68°; C4-C5-S7-C8 175°; C5-S7-C8-C9 -70°; S7-C8-C9-O10 -11° | 0.00
- 2: C1-N2-C4-C5 -69°; N2-C4-C5-O6 15°; C4-C5-S7-C8 -174°; C5-S7-C8-C9 68°; S7-C8-C9-O10 11° | 0.98
- 3: C1-N2-C4-C5 166°; N2-C4-C5-O6 96°; C4-C5-S7-C8 172°; C5-S7-C8-C9 82°; S7-C8-C9-O10 107°; hydrogen bond O11-H···O6 1.82 Å | 4.01
- 4: C1-N2-C4-C5 -67°; N2-C4-C5-O6 67°; C4-C5-S7-C8 179°; C5-S7-C8-C9 -62°; S7-C8-C9-O10 158° | 5.08
- 5: C1-N2-C4-C5 -68°; N2-C4-C5-O6 7°; C4-C5-S7-C8 -178°; C5-S7-C8-C9 -179°; S7-C8-C9-O10 2° | 7.23

## CSCOC(=O)CN=[N+]=[N-]

- 1: C1-S2-C3-O4 -81°; S2-C3-O4-C5 97°; C3-O4-C5-O6 0°; O4-C5-C7-N8 168°; C5-C7-N8-N9 63° | 0.00
- 2: C1-S2-C3-O4 -70°; S2-C3-O4-C5 -175°; C3-O4-C5-O6 0°; O4-C5-C7-N8 166°; C5-C7-N8-N9 62° | 3.41
- 3: C1-S2-C3-O4 70°; S2-C3-O4-C5 178°; C3-O4-C5-O6 -1°; O4-C5-C7-N8 168°; C5-C7-N8-N9 62° | 3.61
- 4: C1-S2-C3-O4 68°; S2-C3-O4-C5 177°; C3-O4-C5-O6 -2°; O4-C5-C7-N8 19°; C5-C7-N8-N9 -69° | 3.91

## CN(C)c1ccc(NOC(=O)Oc2ccnnc2)c(S(N)(=O)=O)c1

- 1: C1-N2-C4-C5 -14°; C6-C7-N8-O9 100°; C7-N8-O9-C10 129°; N8-O9-C10-O11 0°; O9-C10-O12-C13 170°; hydrogen bond N8-H···O11 2.06 Å; hydrogen bond N21-H···O11 2.15 Å | 0.00
- 2: C1-N2-C4-C5 167°; C6-C7-N8-O9 -94°; C7-N8-O9-C10 -135°; N8-O9-C10-O11 -8°; O9-C10-O12-C13 -14°; hydrogen bond N21-H···O11 2.13 Å | 1.52
- 3: C1-N2-C4-C5 166°; C6-C7-N8-O9 121°; C7-N8-O9-C10 152°; N8-O9-C10-O11 3°; O9-C10-O12-C13 169°; hydrogen bond N8-H···O23 2.26 Å | 5.04
- 4: C1-N2-C4-C5 14°; C6-C7-N8-O9 117°; C7-N8-O9-C10 -90°; N8-O9-C10-O11 179°; O9-C10-O12-C13 174°; hydrogen bond N8-H···O23 2.10 Å | 11.06
- 5: C1-N2-C4-C5 18°; C6-C7-N8-O9 59°; C7-N8-O9-C10 77°; N8-O9-C10-O11 8°; O9-C10-O12-C13 179° | 21.35

## C[C@@H](c1ncns1)[C@@H](c1nnsn1)N1CC[C@@H](B(O)O)OC1

- 1: C1-C2-C3-N4 44°; C1-C2-C8-C9 -74°; C2-C8-C9-N10 73°; C2-C8-N14-C15 -178°; C16-C17-B18-O19 -58°; C8 on N14 equatorial; B18 on C17 equatorial; hydrogen bond O20-H···O21 2.15 Å | 0.00
- 2: C1-C2-C3-N4 63°; C1-C2-C8-C9 54°; C2-C8-C9-N10 50°; C2-C8-N14-C15 87°; C16-C17-B18-O19 120°; C8 on N14 equatorial; B18 on C17 equatorial; hydrogen bond O19-H···O21 2.12 Å | 5.75
- 3: C1-C2-C3-N4 44°; C1-C2-C8-C9 -73°; C2-C8-C9-N10 73°; C2-C8-N14-C15 -178°; C16-C17-B18-O19 -59°; C8 on N14 equatorial; B18 on C17 equatorial; hydrogen bond O20-H···O21 2.13 Å | 12.80
- 4: C1-C2-C3-N4 41°; C1-C2-C8-C9 -73°; C2-C8-C9-N10 -101°; C2-C8-N14-C15 180°; C16-C17-B18-O19 124°; C8 on N14 equatorial; B18 on C17 equatorial | 29.02